Enthalpies of isomers (calculated, isolated molecules, 298.15 K)

C16H21F2N3O2S (±1.4 kJ/mol):

isomer	relative enthalpy (kJ/mol)
O=C(OCF)c1cc(CCN2CSC[C@H]3CCCC[C@@H]32)c(F)nn1	0.0
O=C(OCF)c1cc(CCN2CSC[C@H]3CCCC[C@H]32)c(F)nn1	1.1

C10H12F3N3OS (±1.2 kJ/mol):

isomer	relative enthalpy (kJ/mol)
O=C[C@]1(Cc2nccs2)CNCN[C@H]1C(F)(F)F	0.0
O=C[C@]1(Cc2nccs2)CNCN[C@@H]1C(F)(F)F	6.6

C4H6O3 (±0.7 kJ/mol):

isomer	relative enthalpy (kJ/mol)
O=C/C=C\C(O)O	9.8
O=C/C=C/C(O)O	0.0

C18H29N3O2 (±1.4 kJ/mol):

isomer	relative enthalpy (kJ/mol)
CN(C)[C@]1(NO)CC[C@H]2CC[C@H]2[C@@H]1C(=O)[C@@H]1CC[C@@H](C#N)CC1	0.0
CN(C)[C@]1(NO)CC[C@H]2CC[C@H]2[C@H]1C(=O)[C@@H]1CC[C@@H](C#N)CC1	1.5
CN(C)[C@]1(NO)CC[C@H]2CC[C@H]2[C@H]1C(=O)[C@@H]1CC[C@H](C#N)CC1	16.6
CN(C)[C@]1(NO)CC[C@H]2CC[C@H]2[C@@H]1C(=O)[C@@H]1CC[C@H](C#N)CC1	9.8

C19H27F3N2 (±1.4 kJ/mol):

isomer	relative enthalpy (kJ/mol)
FC(F)(F)[C@H]1C[C@H]2CCC[C@]23CCCC[C@]3(CCn2ccnc2)C1	0.0
FC(F)(F)[C@H]1C[C@H]2CCC[C@@]23CCCC[C@@]3(CCn2ccnc2)C1	9.4
FC(F)(F)[C@H]1C[C@H]2CCC[C@@]23CCCC[C@]3(CCn2ccnc2)C1	117.3
FC(F)(F)[C@H]1C[C@@H]2CCC[C@]23CCCC[C@]3(CCn2ccnc2)C1	24.8

C6H7F3N3O2P (±1 kJ/mol):

isomer	relative enthalpy (kJ/mol)
CP(C)O/N=C\c1onnc1C(F)(F)F	8.7
CP(C)O/N=C/c1onnc1C(F)(F)F	0.0

C16H30F2N2O2 (±1.3 kJ/mol):

isomer	relative enthalpy (kJ/mol)
CN[C@H]1C[C@H]([C@H](OC(F)(F)[C@H]2CCC[C@H]2C)N(C)C)CCO1	0.0
CN[C@H]1C[C@H]([C@H](OC(F)(F)[C@@H]2CCC[C@H]2C)N(C)C)CCO1	7.0
CN[C@H]1C[C@H]([C@H](OC(F)(F)[C@@H]2CCC[C@@H]2C)N(C)C)CCO1	35.6

C6H7F2N (±1.7 kJ/mol):

isomer	relative enthalpy (kJ/mol)
C#CC[C@H]1N[C@@H]1C(F)F	255.5
C#CC[C@H]1C[N@]1C(F)F	257.3
Cc1cc[nH]c1C(F)F	0.0
CC#C[C@H]1C[N@]1C(F)F	250.1
C#CCCC(=N)C(F)F	196.0
C/C(=C\C(F)F)CC#N	60.6